# Computed reaction thermochemistry (isolated molecules, 298.15 K, ±0.4 kcal/mol)

{"reaction": "NCP + chlorine, ClCl = NC(P)Cl + hydrogen chloride, Cl", "type": "chlorination of a saturated carbon", "heat_of_reaction_kcal_per_mol": -33.6}